# Geometry (calculated, gas phase, Å, at the energy minimum)

28
C10H12N2O4
O -1.814 -1.523 -1.691
C -0.241 0.272 -1.401
H 0.089 -3.544 0.721
H -1.585 -3.024 0.417
H -2.065 1.256 -0.796
H 1.063 3.041 0.685
C -0.799 -1.113 -1.170
H 0.809 0.277 -1.107
O -0.952 0.917 0.844
C -1.011 1.266 -0.537
H 0.193 -0.084 -3.480
H 3.099 2.475 2.363
H -2.127 -0.059 -3.074
C 0.784 0.196 2.344
H -0.622 2.273 -0.699
N -0.084 -2.089 3.141
H 2.577 0.287 3.461
H -0.638 -3.736 -0.907
O -0.061 -1.827 -0.326
C -0.592 -3.126 -0.009
C 0.255 1.089 1.429
O -1.691 0.768 -3.313
C 0.294 -1.053 2.780
C 2.215 1.901 2.154
C 1.164 2.167 1.303
H 0.111 1.621 -3.035
C -0.355 0.649 -2.879
N 1.982 0.721 2.781

Structure: COC(=O)[C@@H](CO)COc1cc[nH]c1C#N

37
C11H19ClN2O4
C -0.094 2.638 0.556
C -0.492 2.494 2.011
C -1.556 0.282 1.323
H -3.380 -0.345 1.974
H -0.997 -1.295 2.757
H 0.330 -0.213 2.282
H -1.439 -2.900 -1.708
N -0.422 -0.810 -0.393
H -0.724 3.471 2.437
H -0.051 -0.269 -2.338
H 0.833 -2.004 0.804
C -0.168 -1.595 0.755
H 0.794 3.254 0.434
N -2.893 -0.256 1.090
H 0.784 -3.047 -1.419
C -1.707 1.581 2.110
H -2.577 2.099 1.700
H -1.937 1.343 3.151
C 0.351 -2.357 -2.150
C 3.688 0.523 -2.297
H 4.310 -0.365 -2.225
H 3.917 1.082 -3.197
H 3.837 1.136 -1.412
H 0.965 -2.388 -3.048
O -0.946 -2.745 -2.521
O 2.308 0.157 -2.411
H -0.911 3.088 -0.024
H -2.840 -1.188 0.696
C 1.831 -0.533 -1.369
O 2.493 -0.849 -0.412
H 0.356 2.089 2.564
C -0.894 0.499 -0.043
Cl -1.209 -3.165 0.740
O 0.233 1.364 0.024
H -1.604 0.881 -0.784
C -0.569 -0.726 1.937
C 0.380 -0.932 -1.590

Structure: COC(=O)[C@@H](CO)N1[C@H](Cl)C[C@@]2(N)CCCO[C@@H]12

37
C11H19ClN2O4
H -1.245 -0.054 0.312
H 1.324 1.934 0.244
H 2.638 -0.485 -2.034
H -2.629 -1.742 0.359
H 1.256 1.002 2.861
C 0.609 0.815 2.009
H -1.025 -0.959 3.803
H -0.783 3.565 -3.242
H -1.993 -3.396 0.386
O -0.733 2.099 -1.057
H -1.981 -0.169 2.539
H -2.241 2.563 -3.118
H 3.129 1.515 -1.289
H -2.701 -2.521 2.652
H 0.912 -2.436 1.855
C -0.248 1.380 -1.894
O -0.599 -1.966 0.064
N 0.796 -0.061 -0.186
C 0.655 0.185 -1.602
C -1.808 -2.377 0.715
H -1.040 -3.077 2.600
C -1.257 2.645 -3.572
H 1.805 0.282 -3.400
N 1.089 -1.554 2.321
H -0.203 1.544 2.004
C 1.345 0.938 0.667
C -0.333 -0.653 0.482
O -0.448 1.519 -3.206
H 1.987 -1.239 1.974
C 0.046 -0.597 1.961
O 2.601 1.593 -2.090
H 0.167 -0.699 -2.020
C -1.716 -2.300 2.239
H -1.327 2.613 -4.652
C 1.990 0.340 -2.330
Cl 3.183 0.683 0.913
C -1.222 -0.931 2.732

Structure: COC(=O)[C@@H](CO)N1[C@H](Cl)C[C@@]2(N)CCCO[C@H]12